Computed proton affinities (gas phase, 298.15 K, ±2 kJ/mol)

CC(C)(C)c1ccc2c(C(=O)O)c[nH]c2c1

| ion formed | atom | proton affinity (kJ/mol) |
| --- | --- | --- |
| CC(C)(C)c1ccc2c(C(O)=[OH+])c[nH]c2c1 | O | 883.3 |

C=CS(=O)(=O)CCCOC

| ion formed | atom | proton affinity (kJ/mol) |
| --- | --- | --- |
| C=CS(=O)(=O)CCC[OH+]C | O | 896.0 |